## Isomers (calculated, gas phase, 298.15 K, machine-learned potential, ±0.012 eV)

### C10H16O2

| isomer | enthalpy above the lowest of these (eV) |
| --- | --- |
| CC(=O)/C=C/[C@@H](C=O)C(C)(C)C | 0.000 |
| CC(=O)/C=C\[C@@H](C=O)C(C)(C)C | 0.060 |

### C12H11NOSi

| isomer | enthalpy above the lowest of these (eV) |
| --- | --- |
| C=C/C=C(\[SiH3])C(=O)c1ccc(C#N)cc1 | 0.000 |
| C=C/C=C(/[SiH3])C(=O)c1ccc(C#N)cc1 | 0.051 |

### C8H10N4O4S

| isomer | enthalpy above the lowest of these (eV) |
| --- | --- |
| O=C(O[C@@]12COCC[C@@H]1SCO2)n1cnnn1 | 0.000 |
| O=C(O[C@@]12COCC[C@H]1SCO2)n1cnnn1 | 0.098 |

### C12H23N3O3S

| isomer | enthalpy above the lowest of these (eV) |
| --- | --- |
| COC(=O)[C@@H](NCO)[C@@]12CNCN[C@@H]1C[C@H](SC)C2 | 0.000 |
| COC(=O)[C@@H](NCO)[C@@]12CNCN[C@@H]1C[C@@H](SC)C2 | 0.140 |
| COC(=O)[C@@H](NCO)[C@@]12CNCN[C@H]1C[C@@H](SC)C2 | 0.225 |
| COC(=O)[C@@H](NCO)[C@]12CNCN[C@@H]1C[C@@H](SC)C2 | 0.228 |

### C14H26N6OS

| isomer | enthalpy above the lowest of these (eV) |
| --- | --- |
| Cc1[nH]cnc1NC(=O)N[C@@]1(N)CCNCS[C@]1(C)C(C)C | 0.000 |
| Cc1[nH]cnc1NC(=O)N[C@@]1(N)CCNCS[C@@]1(C)C(C)C | 0.126 |

### C12H20FN4O5PS

| isomer | enthalpy above the lowest of these (eV) |
| --- | --- |
| C=C[C@@H]1N[C@@H](Oc2conn2)[C@@](F)(P(C)C)[C@H](S(N)(=O)=O)[C@H]1OC | 0.000 |
| C=C[C@@H]1N[C@@H](Oc2conn2)[C@](F)(P(C)C)[C@H](S(N)(=O)=O)[C@H]1OC | 0.020 |
| C=C[C@@H]1N[C@@H](Oc2conn2)[C@](F)(P(C)C)[C@H](S(N)(=O)=O)[C@@H]1OC | 0.167 |
| C=C[C@@H]1N[C@@H](Oc2conn2)[C@@](F)(P(C)C)[C@@H](S(N)(=O)=O)[C@H]1OC | 0.263 |

### C13H14N2OS

| isomer | enthalpy above the lowest of these (eV) |
| --- | --- |
| O[C@@H](c1cnns1)[C@H]1CCc2ccccc2C1 | 0.000 |
| O[C@@H](c1cnns1)[C@@H]1CCc2ccccc2C1 | 0.004 |

### C14H10BrN5O3

| isomer | enthalpy above the lowest of these (eV) |
| --- | --- |
| O=C(O/C=C\[C@@H]1Cc2cnoc2C1)c1nc(Br)c2nc[nH]c2n1 | 0.000 |
| O=C(O/C=C/[C@@H]1Cc2cnoc2C1)c1nc(Br)c2nc[nH]c2n1 | 0.345 |